Reaction thermochemistry (calculated, isolated molecules, 298.15 K, ±0.8 kcal/mol)

reaction	ΔH (kcal/mol)	Gibbs energy of reaction (kcal/mol)
OCc1cc2cccc(-c3ccccc3)c2[nH]1 + chlorine (ClCl) ⇌ OCc1cc2ccc(Cl)c(-c3ccccc3)c2[nH]1 + hydrogen chloride (Cl)	-28.4	-27.9
CCC1OC1C(F)F + chlorine (ClCl) ⇌ CCC1OC1(Cl)C(F)F + hydrogen chloride (Cl)	-28.9	-28.0
OC1C=C(c2cccs2)C1 + nitric acid (O[N+](=O)[O-]) ⇌ O=[N+]([O-])c1csc(C2=CC(O)C2)c1 + water (O)	-28.5	-27.1